**Computed enthalpies of isomers (gas phase, 298.15 K)**

**C7H9N (±0.18 kcal/mol)**

| isomer | relative enthalpy (kcal/mol) |
| --- | --- |
| N#C/C=C\C1CCC1 | 0.0 |
| N#C/C=C/C1CCC1 | 0.3 |

**C5H12FNO2 (±0.4 kcal/mol)**

| isomer | relative enthalpy (kcal/mol) |
| --- | --- |
| NCC[C@@H](O)[C@H](O)CF | 0.0 |
| CO[C@@](O)(CF)CCN | 5.0 |
| COCC[C@@](N)(O)CF | 6.7 |

**C14H13F3O (±0.8 kcal/mol)**

| isomer | relative enthalpy (kcal/mol) |
| --- | --- |
| C=CC/C=C/C(=O)Cc1ccc(C(F)(F)F)cc1 | 0.0 |
| O=C=C(Cc1ccc(C(F)(F)F)cc1)C1CCC1 | 11.1 |

**C5H6F4O2S (±0.2 kcal/mol)**

| isomer | relative enthalpy (kcal/mol) |
| --- | --- |
| C[C@@]1(F)CO[C@@H](OC(F)(F)F)S1 | 0.0 |
| C[C@@]1(F)CO[C@H](OC(F)(F)F)S1 | 2.2 |

**C11H23NO (±0.6 kcal/mol)**

| isomer | relative enthalpy (kcal/mol) |
| --- | --- |
| CC[C@@H](C(=O)NCC(C)C)C(C)C | 0.0 |
| CC(C)[C@@H]1CCC[C@@H](N)[C@H](CO)C1 | 17.8 |
| CCCC(C)(C)[C@@H]1C[C@H](C)NCO1 | 18.7 |
| CC(C)[C@@H]1CN(C(C)(C)C)CCO1 | 27.6 |
| CC(C)(C)NC[C@H]1C[C@@H](CCO)C1 | 40.8 |

**C9H11NO4 (±0.6 kcal/mol)**

| isomer | relative enthalpy (kcal/mol) |
| --- | --- |
| CC(=O)CCC(=O)OC(=O)CCC#N | 0.0 |
| CC(=O)O[C@@H](CC(N)=O)c1ccco1 | 0.8 |
| N=C(CCC(=O)O)OCc1ccco1 | 16.2 |
| O=C(CCCO)O/N=C\c1ccco1 | 58.4 |
| C[C@@H](O)[C@H](O)c1ccc([N+](=O)[O-])cc1 | 68.1 |
| O=[N+]([O-])c1ccc([C@@H](O)CCO)cc1 | 71.9 |
| COc1ccc(C[C@@H](O)[N+](=O)[O-])cc1 | 74.7 |
| O=[N+]([O-])c1ccc(C(CO)CO)cc1 | 74.9 |

**C10H13NOS (±0.2 kcal/mol)**

| isomer | relative enthalpy (kcal/mol) |
| --- | --- |
| C=C[C@@H](C#CC)S/C=C\NC(C)=O | 0.0 |
| C=C[C@@H](C#CC)S/C=C/NC(C)=O | 1.5 |

**C8H12ClNO2 (±0.2 kcal/mol)**

| isomer | relative enthalpy (kcal/mol) |
| --- | --- |
| CC(=O)N[C@@H]1CCC(=O)[C@H](Cl)C1 | 0.0 |
| CC(=O)N[C@@H]1CCC(=O)[C@@H](Cl)C1 | 0.4 |